Proton affinities of C1CSC2CCSC2C1, computed (gas phase, 298.15 K, machine-learned potential, ±0.5 kcal/mol):

ion formed,atom,proton affinity (kcal/mol)
C1C[SH+]C2CCSC2C1,S,206.7
C1CSC2CC[SH+]C2C1,S,204.5